## Calculated bond strengths (gas phase, 298.15 K, from a machine-learned potential, ±2 kJ/mol)

### C=C(C)C(=N)CC#CC

bond	radicals formed	bond dissociation enthalpy (kJ/mol)
C-C	C=[C]C(=N)CC#CC + methyl radical, [CH3]	411
C-C	C=[C]C + CC#CC[C]=N	427
C-C	C=C(C)[C]=N + [CH2]C#CC	324
C-C	[CH2]C(=N)C(=C)C + [C]#CC	491
C-C	[C]#CCC(=N)C(=C)C + methyl radical, [CH3]	528
C-H	[CH]=C(C)C(=N)CC#CC + hydrogen atom, [H]	464
C-H	[CH2]C(=C)C(=N)CC#CC + hydrogen atom, [H]	378
N-H	C=C(C)C(=[N])CC#CC + hydrogen atom, [H]	390
C-H	C=C(C)C(=N)[CH]C#CC + hydrogen atom, [H]	350
C-H	[CH2]C#CCC(=N)C(=C)C + hydrogen atom, [H]	382

### C=C(C)C(=N)COC

bond	radicals formed	bond dissociation enthalpy (kJ/mol)
C-C	C=[C]C(=N)COC + methyl radical, [CH3]	411
C-C	C=[C]C + COC[C]=N	422
C-C	C=C(C)[C]=N + [CH2]OC	356
C-O	[CH2]C(=N)C(=C)C + methoxy radical, C[O]	326
C-O	C=C(C)C(=N)C[O] + methyl radical, [CH3]	351
C-H	[CH]=C(C)C(=N)COC + hydrogen atom, [H]	464
C-H	[CH2]C(=C)C(=N)COC + hydrogen atom, [H]	380
N-H	C=C(C)C(=[N])COC + hydrogen atom, [H]	387
C-H	C=C(C)C(=N)[CH]OC + hydrogen atom, [H]	359
C-H	[CH2]OCC(=N)C(=C)C + hydrogen atom, [H]	406

### C=C(C)C(C)=N

bond	radicals formed	bond dissociation enthalpy (kJ/mol)
C-C	C=[C]C(C)=N + methyl radical, [CH3]	405
C-C	C=[C]C + C[C]=N	413
C-C	C=C(C)[C]=N + methyl radical, [CH3]	372
C-H	[CH]=C(C)C(C)=N + hydrogen atom, [H]	465
C-H	[CH2]C(=C)C(C)=N + hydrogen atom, [H]	378
C-H	[CH2]C(=N)C(=C)C + hydrogen atom, [H]	395
N-H	C=C(C)C(C)=[N] + hydrogen atom, [H]	380

### C=C(C)CC(=N)[N+](=O)[O-]

bond	radicals formed	bond dissociation enthalpy (kJ/mol)
C-C	C=[C]CC(=N)[N+](=O)[O-] + methyl radical, [CH3]	424
C-C	C=[C]C + [CH2]C(=N)[N+](=O)[O-]	372
C-C	[CH2]C(=C)C + N=[C][N+](=O)[O-]	359
C-H	[CH]=C(C)CC(=N)[N+](=O)[O-] + hydrogen atom, [H]	470
C-H	[CH2]C(=C)CC(=N)[N+](=O)[O-] + hydrogen atom, [H]	371
C-H	C=C(C)[CH]C(=N)[N+](=O)[O-] + hydrogen atom, [H]	338
N-H	C=C(C)CC(=[N])[N+](=O)[O-] + hydrogen atom, [H]	413
C-N	C=C(C)C[C]=N + O=[N+][O-]	249

### C=CC(=N)CCl

bond	radicals formed	bond dissociation enthalpy (kJ/mol)
C-C	vinyl radical, [CH]=C + N=[C]CCl	434
C-C	C=C[C]=N + [CH2]Cl	360
C-Cl	[CH2]C(=N)C=C + chlorine atom, [Cl]	315
C-H	[CH]=CC(=N)CCl + hydrogen atom, [H]	462
C-H	C=[C]C(=N)CCl + hydrogen atom, [H]	444
N-H	C=CC(=[N])CCl + hydrogen atom, [H]	391
C-H	C=CC(=N)[CH]Cl + hydrogen atom, [H]	374

### C=CC(=N)COC(C)=O

bond	radicals formed	bond dissociation enthalpy (kJ/mol)
C-C	vinyl radical, [CH]=C + CC(=O)OC[C]=N	427
C-C	C=C[C]=N + [CH2]OC(C)=O	365
C-O	[CH2]C(=N)C=C + CC([O])=O	334
C-O	C=CC(=N)C[O] + acetyl radical, C[C]=O	416
C-C	C=CC(=N)CO[C]=O + methyl radical, [CH3]	399
C-H	[CH]=CC(=N)COC(C)=O + hydrogen atom, [H]	463
C-H	C=[C]C(=N)COC(C)=O + hydrogen atom, [H]	445
N-H	C=CC(=[N])COC(C)=O + hydrogen atom, [H]	392
C-H	C=CC(=N)[CH]OC(C)=O + hydrogen atom, [H]	371
C-H	[CH2]C(=O)OCC(=N)C=C + hydrogen atom, [H]	412

### C=CC(=N)Cc1ccc(C(F)(F)F)cc1

bond	radicals formed	bond dissociation enthalpy (kJ/mol)
C-C	vinyl radical, [CH]=C + N=[C]Cc1ccc(C(F)(F)F)cc1	428
C-C	C=C[C]=N + [CH2]c1ccc(C(F)(F)F)cc1	321
C-C	[CH2]C(=N)C=C + FC(F)(F)c1cc[c]cc1	400
C-C	C=CC(=N)Cc1cc[c]cc1 + F[C](F)F	463
C-F	C=CC(=N)Cc1ccc([C](F)F)cc1 + fluorine atom, [F]	498
C-H	[CH]=CC(=N)Cc1ccc(C(F)(F)F)cc1 + hydrogen atom, [H]	465
C-H	C=[C]C(=N)Cc1ccc(C(F)(F)F)cc1 + hydrogen atom, [H]	440
N-H	C=CC(=[N])Cc1ccc(C(F)(F)F)cc1 + hydrogen atom, [H]	384
C-H	C=CC(=N)[CH]c1ccc(C(F)(F)F)cc1 + hydrogen atom, [H]	362
C-H	C=CC(=N)Cc1[c]cc(C(F)(F)F)cc1 + hydrogen atom, [H]	475
C-H	C=CC(=N)Cc1c[c]c(C(F)(F)F)cc1 + hydrogen atom, [H]	478

### C=CC(C)=N

bond	radicals formed	bond dissociation enthalpy (kJ/mol)
C-C	vinyl radical, [CH]=C + C[C]=N	422
C-C	C=C[C]=N + methyl radical, [CH3]	374
C-H	[CH]=CC(C)=N + hydrogen atom, [H]	464
C-H	C=[C]C(C)=N + hydrogen atom, [H]	442
C-H	[CH2]C(=N)C=C + hydrogen atom, [H]	394
N-H	C=CC(C)=[N] + hydrogen atom, [H]	382